# Conformers, computed (gas phase, atoms numbered as in the SMILES, hydrogens last, from a machine-learned potential, ±0.4 kJ/mol)

## COC(=O)[C@@H]1CCN(B(O)O)N1

conformer,shape,energy above the lowest (kJ/mol)
1,C1-O2-C3-O4 -1°; O2-C3-C5-C6 -83°; C7-N8-B9-O10 159°; N8-B9-O10-H21 -3°; N8-B9-O11-H22 -178°; hydrogen bond N12-H···O4 2.21 Å,0.00
2,C1-O2-C3-O4 -1°; O2-C3-C5-C6 -82°; C7-N8-B9-O10 155°; N8-B9-O10-H21 -3°; N8-B9-O11-H22 -6°; hydrogen bond N12-H···O4 2.20 Å,15.07
3,C1-O2-C3-O4 0°; O2-C3-C5-C6 83°; C7-N8-B9-O10 -22°; N8-B9-O10-H21 -4°; N8-B9-O11-H22 -4°,21.54
4,C1-O2-C3-O4 4°; O2-C3-C5-C6 -155°; C7-N8-B9-O10 21°; N8-B9-O10-H21 180°; N8-B9-O11-H22 -179°,35.95
5,C1-O2-C3-O4 -4°; O2-C3-C5-C6 54°; C7-N8-B9-O10 17°; N8-B9-O10-H21 175°; N8-B9-O11-H22 -177°,39.10

## COC(=O)[C@@H]1CCN(C(=O)CCOc2ccsn2)N1

conformer,shape,energy above the lowest (kJ/mol)
1,C1-O2-C3-O4 -1°; O2-C3-C5-C6 80°; C7-N8-C9-O10 7°; N8-C9-C11-C12 79°; C9-C11-C12-O13 54°; hydrogen bond N19-H···N18 2.26 Å,0.00
2,C1-O2-C3-O4 1°; O2-C3-C5-C6 -151°; C7-N8-C9-O10 19°; N8-C9-C11-C12 89°; C9-C11-C12-O13 172°,3.03
3,C1-O2-C3-O4 7°; O2-C3-C5-C6 -171°; C7-N8-C9-O10 -150°; N8-C9-C11-C12 126°; C9-C11-C12-O13 -61°; hydrogen bond N19-H···O10 2.10 Å,7.17
4,C1-O2-C3-O4 0°; O2-C3-C5-C6 100°; C7-N8-C9-O10 13°; N8-C9-C11-C12 -90°; C9-C11-C12-O13 68°; hydrogen bond N19-H···N18 2.25 Å,9.32
5,C1-O2-C3-O4 -1°; O2-C3-C5-C6 81°; C7-N8-C9-O10 -19°; N8-C9-C11-C12 68°; C9-C11-C12-O13 175°,9.76